Computed bond dissociation enthalpies of C#CCC(CO)CC(C)(C)C (isolated molecules, 298.15 K, from a machine-learned potential, ±0.5 kcal/mol):

bond  radicals formed                                 bond dissociation enthalpy (kcal/mol)
C-C   C#C[CH2] + CC(C)(C)C[CH]CO                      75.7
C-C   C#CC[CH]CC(C)(C)C + [CH2]O                      84.3
C-C   C#CCC([CH2])CO + tert-butyl radical, C[C](C)C   84.4
C-C   C#CCC(CO)C[C](C)C + methyl radical, [CH3]       85.0
C-C   C#CC[CH]CO + [CH2]C(C)(C)C                      87.7
C-H   C#C[CH]C(CO)CC(C)(C)C + hydrogen atom, [H]      87.7
C-O   C#CCC([CH2])CC(C)(C)C + hydroxyl radical, [OH]  94.0
C-H   C#CCC([CH]O)CC(C)(C)C + hydrogen atom, [H]      94.5
C-H   C#CC[C](CO)CC(C)(C)C + hydrogen atom, [H]       96.8
C-H   C#CCC([CH]C(C)(C)C)CO + hydrogen atom, [H]      97.9
C-H   C#CCC(CO)CC([CH2])(C)C + hydrogen atom, [H]     101.4
O-H   C#CCC(C[O])CC(C)(C)C + hydrogen atom, [H]       104.4
C-C   [C]#C + [CH2]C(CO)CC(C)(C)C                     124.7
C-H   [C]#CCC(CO)CC(C)(C)C + hydrogen atom, [H]       132.5